Molecules relaxed and distorted: computed positions (Å); atoms in the order of the SMILES, hydrogens last

**OCC[C@@H]1C=C1c1ccncc1**

0.30 eV higher:
atom x y z
O1 0.25 -1.78 -1.83
C2 0.58 -0.82 -2.82
C3 1.02 0.51 -2.23
C4 0.04 1.19 -1.37
C5 0.28 2.27 -0.43
C6 -0.09 1.13 0.08
C7 -0.39 0.32 1.23
C8 -0.15 0.79 2.53
C9 -0.46 -0.02 3.60
N10 -0.98 -1.25 3.49
C11 -1.20 -1.69 2.24
C12 -0.93 -0.96 1.10
H13 1.04 -1.95 -1.30
H14 1.35 -1.21 -3.49
H15 -0.33 -0.68 -3.41
H16 1.91 0.37 -1.61
H17 1.32 1.16 -3.06
H18 -1.01 1.27 -1.95
H19 0.60 3.29 -0.29
H20 0.27 1.78 2.68
H21 -0.29 0.32 4.62
H22 -1.62 -2.69 2.17
H23 -1.11 -1.37 0.11

Relaxed:
atom x y z
O1 0.25 -1.78 -1.83
C2 0.58 -0.82 -2.82
C3 1.02 0.51 -2.23
C4 -0.06 1.20 -1.42
C5 0.28 2.27 -0.43
C6 -0.09 1.13 0.08
C7 -0.39 0.32 1.23
C8 -0.15 0.79 2.53
C9 -0.46 -0.02 3.60
N10 -0.98 -1.25 3.49
C11 -1.20 -1.69 2.24
C12 -0.93 -0.96 1.10
H13 1.04 -1.95 -1.30
H14 1.35 -1.21 -3.49
H15 -0.33 -0.68 -3.41
H16 1.91 0.37 -1.61
H17 1.32 1.16 -3.06
H18 -1.01 1.27 -1.95
H19 0.60 3.29 -0.29
H20 0.27 1.78 2.68
H21 -0.29 0.32 4.62
H22 -1.62 -2.69 2.17
H23 -1.11 -1.37 0.11

**N#CC(=O)/C=C/[C@@H](O)CF**

1.79 eV higher:
atom x y z
N1 1.72 -2.20 -2.68
C2 0.80 -1.65 -2.64
C3 -0.54 -0.86 -2.44
O4 -1.38 -1.05 -3.29
C5 -0.63 -0.08 -1.23
C6 0.28 0.09 -0.33
C7 0.13 0.83 0.92
O8 -1.04 1.64 0.93
C9 0.20 -0.04 2.12
F10 0.19 0.77 3.25
H11 -1.59 0.49 -1.15
H12 1.25 -0.58 -0.41
H13 1.02 1.67 0.92
H14 -1.09 2.03 1.69
H15 1.24 -0.54 2.16
H16 -0.54 -0.71 2.15

Relaxed:
atom x y z
N1 1.76 -2.19 -2.66
C2 0.75 -1.62 -2.57
C3 -0.53 -0.88 -2.44
O4 -1.37 -1.00 -3.30
C5 -0.67 -0.05 -1.25
C6 0.29 0.05 -0.33
C7 0.17 0.88 0.90
O8 -1.05 1.58 0.89
C9 0.27 0.01 2.13
F10 0.21 0.83 3.25
H11 -1.60 0.49 -1.16
H12 1.22 -0.50 -0.45
H13 1.02 1.58 0.92
H14 -1.12 2.05 1.72
H15 1.22 -0.53 2.17
H16 -0.56 -0.69 2.18

**NCCc1cccc(Br)c1**

1.03 eV higher:
atom x y z
N1 0.11 -0.16 2.58
C2 0.57 1.08 1.96
C3 -0.35 1.46 0.80
C4 -0.32 0.43 -0.30
C5 -1.30 -0.56 -0.39
C6 -1.22 -1.54 -1.38
C7 -0.17 -1.55 -2.29
C8 0.80 -0.45 -2.07
Br9 2.24 -0.56 -3.41
C10 0.74 0.41 -1.21
H11 0.69 -0.39 3.37
H12 0.20 -0.93 1.92
H13 0.52 1.87 2.71
H14 1.60 1.03 1.59
H15 -0.04 2.42 0.40
H16 -1.37 1.55 1.18
H17 -2.12 -0.56 0.31
H18 -1.99 -2.30 -1.45
H19 -0.11 -2.30 -3.06
H20 1.51 1.17 -1.16

Relaxed:
atom x y z
N1 0.11 -0.16 2.58
C2 0.57 1.08 1.96
C3 -0.35 1.46 0.80
C4 -0.32 0.43 -0.30
C5 -1.30 -0.56 -0.39
C6 -1.22 -1.54 -1.38
C7 -0.17 -1.55 -2.29
C8 0.80 -0.57 -2.18
Br9 2.24 -0.56 -3.41
C10 0.74 0.41 -1.21
H11 0.69 -0.39 3.37
H12 0.20 -0.93 1.92
H13 0.52 1.87 2.71
H14 1.60 1.03 1.59
H15 -0.04 2.42 0.40
H16 -1.37 1.55 1.18
H17 -2.12 -0.56 0.31
H18 -1.99 -2.30 -1.45
H19 -0.11 -2.30 -3.06
H20 1.51 1.17 -1.16

**O=C(O)CCC(O)(O)B(O)O**

Relaxed:
atom x y z
O1 2.51 -0.79 0.28
C2 1.80 -1.26 -0.59
O3 2.03 -2.47 -1.12
C4 0.61 -0.59 -1.21
C5 0.33 0.80 -0.65
C6 -0.44 0.81 0.66
O7 -0.41 2.17 1.07
O8 0.15 -0.03 1.63
B9 -1.96 0.30 0.48
O10 -2.31 -0.95 0.85
O11 -2.90 1.11 -0.06
H12 2.81 -2.83 -0.68
H13 0.80 -0.55 -2.28
H14 -0.25 -1.26 -1.09
H15 -0.24 1.37 -1.38
H16 1.27 1.33 -0.49
H17 -0.79 2.22 1.95
H18 1.11 0.01 1.53
H19 -1.58 -1.37 1.30
H20 -2.54 1.99 -0.21

6.80 eV higher:
atom x y z
O1 2.30 -0.86 0.26
C2 1.91 -1.21 -0.56
O3 2.11 -2.62 -1.22
C4 0.55 -0.55 -1.28
C5 0.27 0.66 -0.58
C6 -0.45 0.81 0.73
O7 -0.36 2.16 1.01
O8 0.15 0.10 1.61
B9 -2.04 0.32 0.47
O10 -2.33 -0.96 0.86
O11 -3.00 1.06 -0.17
H12 2.86 -2.73 -0.60
H13 0.79 -0.58 -2.37
H14 -0.27 -1.12 -1.04
H15 -0.15 1.39 -1.38
H16 1.25 1.33 -0.46
H17 -0.65 2.29 1.87
H18 1.25 0.01 1.56
H19 -1.60 -1.34 1.31
H20 -2.44 1.97 -0.23